Computed vibrations (gas phase, harmonic):

**CSCOC(=O)OCc1ccc(N)cc1, C10H13NO3S**

Harmonic vibrations (cm^-1): 23, 28, 37, 56, 83, 99, 120, 160, 190, 223, 254, 289, 321, 351, 378, 401, 417, 424, 489, 531, 614, 617, 652, 689, 721, 739, 771, 784, 806, 830, 850, 862, 879, 944, 956, 971, 977, 980, 1010, 1035, 1045, 1099, 1122, 1145, 1199, 1251, 1278, 1296, 1307, 1310, 1351, 1353, 1362, 1371, 1413, 1462, 1475, 1478, 1494, 1498, 1563, 1635, 1657, 1675, 1801, 3049, 3090, 3093, 3140, 3150, 3153, 3165, 3168, 3173, 3185, 3200, 3570, 3673
Zero-point energy: 6.076 eV
Entropy at 298.15 K (vibrations below 60 cm^-1 counted as 60): 525.3 J/(mol K)
Rotational constants (GHz): 1.550, 0.199, 0.193

**OCCn1ncnc1CCc1ccccc1, C12H15N3O**

Harmonic vibrations (cm^-1): 25, 35, 56, 66, 102, 131, 162, 180, 241, 261, 330, 347, 398, 412, 425, 502, 518, 570, 608, 627, 631, 682, 712, 715, 749, 768, 780, 864, 903, 905, 916, 947, 956, 969, 991, 998, 1008, 1018, 1020, 1050, 1093, 1102, 1102, 1130, 1169, 1178, 1199, 1222, 1225, 1235, 1241, 1276, 1314, 1329, 1332, 1352, 1366, 1368, 1392, 1407, 1441, 1464, 1486, 1488, 1492, 1496, 1504, 1532, 1534, 1559, 1631, 1653, 3034, 3054, 3058, 3063, 3104, 3105, 3117, 3127, 3165, 3169, 3186, 3194, 3207, 3268, 3734
Zero-point energy: 7.097 eV
Entropy at 298.15 K (vibrations below 60 cm^-1 counted as 60): 496.5 J/(mol K)
Rotational constants (GHz): 0.721, 0.493, 0.362

**CC[C@@H]1CNC[C@@H]1Oc1cccc2nccnc12, C14H17N3O**

Harmonic vibrations (cm^-1): 8, 41, 59, 81, 99, 127, 150, 189, 190, 224, 245, 264, 285, 405, 413, 441, 455, 475, 497, 543, 559, 577, 592, 620, 671, 674, 744, 769, 802, 824, 829, 844, 870, 879, 894, 904, 930, 965, 970, 986, 989, 998, 1008, 1029, 1040, 1082, 1090, 1101, 1124, 1156, 1158, 1180, 1187, 1221, 1223, 1242, 1255, 1284, 1292, 1299, 1309, 1332, 1338, 1370, 1382, 1394, 1400, 1415, 1417, 1420, 1440, 1448, 1496, 1508, 1510, 1513, 1514, 1528, 1535, 1604, 1622, 1653, 2997, 3026, 3028, 3033, 3040, 3064, 3073, 3084, 3088, 3109, 3116, 3163, 3179, 3191, 3216, 3220, 3574
Zero-point energy: 8.022 eV
Entropy at 298.15 K (vibrations below 60 cm^-1 counted as 60): 522.6 J/(mol K)
Rotational constants (GHz): 0.737, 0.274, 0.243

**COc1cnnc(C(=O)N[C@@]23CCC[C@@H]2CCCCNC3)c1O, C16H24N4O3**

Harmonic vibrations (cm^-1): 24, 30, 39, 59, 66, 100, 123, 130, 149, 158, 182, 196, 228, 232, 249, 259, 274, 289, 301, 323, 338, 355, 391, 402, 414, 427, 454, 493, 521, 523, 555, 617, 629, 640, 657, 674, 701, 723, 745, 752, 755, 808, 820, 840, 850, 864, 882, 892, 896, 909, 909, 913, 942, 965, 986, 1006, 1031, 1037, 1064, 1080, 1104, 1109, 1118, 1136, 1159, 1167, 1174, 1182, 1192, 1208, 1214, 1221, 1243, 1250, 1255, 1262, 1268, 1278, 1293, 1317, 1321, 1339, 1340, 1347, 1348, 1354, 1373, 1380, 1382, 1393, 1398, 1409, 1430, 1444, 1481, 1484, 1485, 1490, 1496, 1497, 1505, 1509, 1509, 1512, 1515, 1525, 1535, 1580, 1592, 1644, 1712, 2958, 3009, 3018, 3024, 3028, 3031, 3038, 3054, 3066, 3068, 3071, 3076, 3078, 3083, 3088, 3093, 3104, 3112, 3136, 3171, 3217, 3281, 3543, 3582
Zero-point energy: 10.990 eV
Entropy at 298.15 K (vibrations below 60 cm^-1 counted as 60): 621.8 J/(mol K)
Rotational constants (GHz): 0.622, 0.119, 0.114

**NC(=O)[C@@H]1CC[C@@H](CO)[C@@H]1C(=O)Cc1nc2c(o1)CCCC2, C16H22N2O4**

Harmonic vibrations (cm^-1): 16, 28, 41, 54, 64, 76, 98, 112, 124, 150, 179, 204, 222, 239, 254, 258, 281, 297, 311, 336, 353, 360, 401, 428, 465, 478, 511, 539, 540, 571, 608, 620, 658, 667, 676, 685, 738, 748, 770, 804, 824, 836, 847, 855, 866, 904, 924, 926, 934, 958, 964, 976, 1001, 1006, 1016, 1058, 1082, 1088, 1105, 1115, 1132, 1139, 1152, 1165, 1168, 1176, 1179, 1194, 1206, 1237, 1247, 1254, 1265, 1272, 1282, 1290, 1295, 1314, 1317, 1334, 1344, 1350, 1362, 1366, 1374, 1381, 1393, 1401, 1411, 1433, 1450, 1455, 1486, 1490, 1494, 1499, 1504, 1507, 1515, 1603, 1648, 1702, 1752, 1764, 3002, 3026, 3031, 3035, 3036, 3037, 3041, 3048, 3074, 3082, 3087, 3090, 3095, 3100, 3100, 3112, 3115, 3128, 3132, 3510, 3671, 3841
Zero-point energy: 10.163 eV
Entropy at 298.15 K (vibrations below 60 cm^-1 counted as 60): 617.5 J/(mol K)
Rotational constants (GHz): 0.443, 0.187, 0.171

**NC(=O)[C@@H]1CC[C@@H](CO)[C@H]1C(=O)Cc1nc2c(o1)CCCC2, C16H22N2O4**

Harmonic vibrations (cm^-1): 18, 27, 29, 41, 60, 67, 95, 110, 132, 156, 168, 188, 208, 215, 228, 242, 246, 303, 314, 317, 369, 373, 403, 429, 448, 487, 500, 539, 561, 571, 601, 624, 647, 650, 676, 679, 699, 722, 758, 790, 830, 838, 859, 867, 899, 909, 926, 930, 950, 961, 974, 978, 991, 1020, 1024, 1034, 1082, 1086, 1104, 1107, 1121, 1140, 1151, 1153, 1165, 1175, 1181, 1207, 1218, 1244, 1247, 1264, 1267, 1271, 1281, 1298, 1308, 1312, 1324, 1336, 1340, 1346, 1372, 1373, 1379, 1392, 1402, 1410, 1432, 1439, 1450, 1458, 1486, 1490, 1493, 1499, 1507, 1507, 1516, 1610, 1628, 1700, 1749, 1758, 3023, 3029, 3032, 3034, 3038, 3039, 3040, 3054, 3064, 3070, 3078, 3079, 3080, 3087, 3093, 3093, 3096, 3117, 3146, 3611, 3730, 3752
Zero-point energy: 10.157 eV
Entropy at 298.15 K (vibrations below 60 cm^-1 counted as 60): 623.2 J/(mol K)
Rotational constants (GHz): 0.517, 0.173, 0.164